Bonds broken and formed, computed (isolated molecules, 298.15 K, bond dissociation enthalpies in kcal/mol, from a machine-learned potential, ±0.6 kcal/mol)

CC(=O)Nc1ccc(S(C)(=O)=O)cc1 + C → Cc1ccc(S(C)(=O)=O)cc1 + CC(N)=O
Broken: C-N in CC(=O)Nc1ccc(S(C)(=O)=O)cc1 110.5, C-H in C 104.7
Formed: C-C in Cc1ccc(S(C)(=O)=O)cc1 104.1, N-H in CC(N)=O 111.6
ΔH = 215.2 - 215.7 = -0.5 kcal/mol